Geometry (calculated, isolated molecules, Å, at the energy minimum)

C=C/C=C(\C(=C)C)C(=O)c1ccc(OC)cc1, C15H16O2:

Rotational constants (GHz): 0.825, 0.243, 0.207

33
C15H16O2
C -0.625 3.675 1.722
C 0.154 2.622 2.006
C 0.468 1.609 1.016
C 1.307 0.561 1.175
C 2.124 0.320 2.388
C 2.918 1.272 2.888
C 2.034 -1.049 2.998
C 1.541 -0.381 0.037
O 2.638 -0.897 -0.096
C 0.451 -0.683 -0.932
C -0.897 -0.665 -0.591
C -1.878 -1.031 -1.510
C -1.503 -1.407 -2.796
O -2.370 -1.768 -3.772
C -3.749 -1.740 -3.453
C -0.149 -1.434 -3.150
C 0.812 -1.090 -2.224
H -1.028 3.819 0.728
H -0.869 4.413 2.472
H 0.558 2.499 3.002
H -0.034 1.717 0.061
H 3.518 1.087 3.768
H 3.003 2.240 2.414
H 2.646 -1.111 3.896
H 2.376 -1.803 2.290
H 1.002 -1.286 3.264
H -1.196 -0.385 0.410
H -2.914 -1.023 -1.210
H -3.981 -2.435 -2.645
H -4.270 -2.044 -4.354
H -4.066 -0.735 -3.170
H 0.117 -1.736 -4.153
H 1.862 -1.129 -2.478

CC(=O)NCC(=O)O/N=C/P(C)C, C7H13N2O3P:

Rotational constants (GHz): 1.280, 0.271, 0.230

26
C7H13N2O3P
C -3.336 -3.758 -0.675
C -2.576 -2.522 -0.264
O -2.921 -1.824 0.676
N -1.486 -2.222 -1.011
C -0.717 -1.043 -0.728
C 0.371 -0.935 -1.766
O 0.534 -1.723 -2.655
O 1.216 0.123 -1.684
N 0.929 0.980 -0.578
C 1.761 1.946 -0.569
P 1.602 3.288 0.645
C 3.258 3.113 1.425
C 0.541 2.474 1.891
H -2.828 -4.334 -1.445
H -3.488 -4.378 0.205
H -4.314 -3.455 -1.042
H -1.209 -2.779 -1.800
H -0.275 -1.076 0.267
H -1.336 -0.145 -0.747
H 2.533 2.011 -1.334
H 3.327 3.821 2.249
H 3.428 2.105 1.803
H 4.033 3.364 0.703
H 0.934 1.503 2.188
H 0.477 3.125 2.761
H -0.460 2.341 1.487